# Geometry (computed, isolated molecules, Å, at the energy minimum)

## C=C(CO/C=C/C(N)=O)c1ccncc1, C11H12N2O2

27
C=C(CO/C=C/C(N)=O)c1ccncc1 C11H12N2O2
O 4.76 -0.77 -0.38
C -1.82 2.33 0.52
H 4.04 0.63 -3.10
C 2.13 -0.06 0.21
H -1.01 -1.40 -0.73
O 0.89 0.22 0.63
H 0.53 1.97 -0.40
C -1.76 -1.32 0.04
C -3.64 -1.32 1.98
H 5.53 -0.10 -2.63
H -4.39 -1.35 2.77
N 4.63 0.28 -2.38
H 2.69 -0.65 0.92
C -2.00 -0.12 0.70
H -1.26 3.23 0.27
C 0.08 0.99 -0.25
N -3.42 -2.47 1.34
H -3.18 0.74 2.30
H 2.21 0.91 -1.69
C -1.28 1.12 0.36
H 0.03 0.48 -1.22
C -2.49 -2.45 0.39
C 2.71 0.31 -0.94
C 4.11 -0.13 -1.18
H -2.31 -3.39 -0.12
C -2.97 -0.14 1.71
H -2.83 2.46 0.88

Rotational constants (GHz): 1.315, 0.245, 0.220

## C=C(CO/C=C/C)C(=O)OC, C8H12O3

23
C=C(CO/C=C/C)C(=O)OC C8H12O3
H -2.72 0.51 0.32
H 0.73 0.13 0.80
O -0.58 2.96 -1.69
H 0.39 -4.29 2.56
H 0.38 -0.77 -0.67
H 1.99 -3.61 2.83
C 0.80 -2.55 1.39
C 0.06 1.90 -1.19
O -0.99 -1.01 0.86
C -0.08 -0.20 0.15
O 1.24 1.70 -1.35
H -1.23 -2.68 1.95
C -2.12 1.20 -0.25
H 0.68 3.33 -3.29
H 1.55 -1.98 0.86
H 1.66 -4.51 1.36
H -2.58 2.08 -0.68
C 0.25 3.85 -2.44
H 1.04 4.24 -1.82
H -0.41 4.64 -2.78
C 1.23 -3.81 2.07
C -0.47 -2.13 1.43
C -0.81 0.98 -0.41

Rotational constants (GHz): 3.039, 0.427, 0.377

## C=C(CO/C=C\C)C(=O)OC, C8H12O3

23
C=C(CO/C=C\C)C(=O)OC C8H12O3
H 0.90 4.42 0.82
H 2.10 0.71 -0.59
H -3.17 -3.42 -2.19
C -0.91 -2.08 -0.36
O -1.96 -2.17 -1.18
C 1.73 1.36 0.19
C 1.98 2.67 0.20
C -0.54 -0.69 0.00
H 2.58 3.05 -0.61
H 2.34 4.10 1.76
H -1.51 -4.03 -1.99
C -2.33 -3.51 -1.51
H -2.10 0.23 -1.07
C 1.50 3.62 1.25
H 0.90 3.11 2.00
O -0.30 -3.04 0.06
C -1.24 0.37 -0.43
H -0.95 1.37 -0.14
H 0.44 -1.06 1.86
O 1.01 0.75 1.18
H -2.62 -4.06 -0.62
H 1.50 -1.13 0.46
C 0.66 -0.59 0.90

Rotational constants (GHz): 3.411, 0.441, 0.412

## C=C(CO/C=C\C)S(C)(=O)=O, C7H12O3S

23
C=C(CO/C=C\C)S(C)(=O)=O C7H12O3S
C -0.50 0.62 -1.84
H -2.45 -0.29 2.21
H -1.83 -2.20 -0.16
O 1.91 -0.19 -2.40
C 1.62 -0.60 0.59
C -0.54 -0.57 1.49
C 1.96 1.89 0.63
O 1.49 2.25 -2.16
S 1.24 0.90 -1.75
H 2.22 -1.27 -0.02
H -3.24 -1.14 -0.14
H -0.71 -0.38 -1.47
H 1.97 2.84 0.12
H 2.03 -0.54 1.60
H 2.25 1.85 1.67
C -2.54 -1.70 0.49
H -0.09 0.09 2.22
C 1.62 0.78 -0.02
H -1.01 1.38 -1.26
C -1.86 -0.79 1.46
H -3.12 -2.46 1.01
O 0.32 -1.18 0.62
H -0.75 0.71 -2.90

Rotational constants (GHz): 1.590, 0.640, 0.564

## C=C(CO/C=C/C)c1ccc(C#N)cc1, C13H13NO

28
C=C(CO/C=C/C)c1ccc(C#N)cc1 C13H13NO
C -0.87 -0.43 2.78
C -0.24 1.12 0.99
H -1.17 -1.39 3.17
C -0.51 -3.52 -1.26
H -0.02 -4.75 0.43
C -0.23 -2.68 0.97
H 1.41 5.46 -0.29
C 1.28 4.63 -0.98
H -1.01 1.44 0.28
H -0.22 3.53 0.23
C -0.74 -1.17 -0.82
H -0.88 0.41 3.47
C -0.75 -2.23 -1.72
H 2.25 4.41 -1.43
C -0.50 -1.38 0.54
H -0.22 1.83 1.81
C -0.53 -0.26 1.50
N -0.53 -5.50 -2.93
C -0.52 -4.62 -2.18
H 2.35 2.14 -0.75
H 0.02 -2.86 2.01
H -0.95 -2.05 -2.76
O 1.01 1.10 0.33
C 1.39 2.26 -0.26
H -0.92 -0.17 -1.19
C 0.73 3.43 -0.27
H 0.61 4.97 -1.76
C -0.23 -3.75 0.09

Rotational constants (GHz): 1.149, 0.270, 0.228

## C=C(CO/C=C/C)c1ccc([N+](=O)[O-])cc1, C12H13NO3

29
C=C(CO/C=C/C)c1ccc([N+](=O)[O-])cc1 C12H13NO3
H 0.83 -0.36 3.60
H -0.45 1.13 5.30
C 0.26 1.00 -1.01
H 0.36 -1.84 -2.86
O -1.13 3.49 -3.94
H 2.07 -2.55 -1.65
C -0.25 -0.23 3.65
C 0.78 -0.96 1.14
N -0.97 2.32 -4.27
C -0.22 1.88 -1.97
C -0.26 0.07 -3.59
H -1.92 0.25 4.90
H -0.60 -0.56 5.74
O -1.21 1.87 -5.38
H -0.40 2.92 -1.74
H -2.08 -0.32 2.60
O -0.61 -0.79 1.32
C 0.50 -0.35 -1.32
H 1.16 -1.76 1.77
C 1.79 -2.34 -0.63
H 0.44 1.36 -0.01
C 0.22 -0.79 -2.62
H 2.15 -3.00 0.14
H -0.48 -0.26 -4.59
C -0.84 0.17 4.96
H 1.30 -0.03 1.43
C 1.04 -1.27 -0.30
C -1.01 -0.43 2.57
C -0.46 1.40 -3.25

Rotational constants (GHz): 1.017, 0.229, 0.195